Geometry and vibrations (computed, gas phase, Å, at the energy minimum)

CC(=O)O[C@H]1NC(=O)[C@H]1c1ccc(C)cc1, C12H13NO3:

Frequencies (harmonic, cm-1): 20, 31, 37, 49, 74, 86, 103, 118, 171, 206, 243, 318, 336, 365, 396, 407, 412, 481, 499, 523, 584, 601, 650, 657, 681, 726, 788, 792, 827, 851, 853, 924, 946, 966, 985, 999, 1010, 1013, 1043, 1060, 1064, 1072, 1100, 1134, 1160, 1182, 1210, 1214, 1245, 1272, 1309, 1320, 1337, 1357, 1392, 1395, 1417, 1418, 1445, 1479, 1486, 1497, 1502, 1559, 1622, 1666, 1800, 1868, 3039, 3060, 3099, 3106, 3128, 3130, 3139, 3171, 3172, 3182, 3189, 3192, 3629
Zero-point energy: 607.6 kJ/mol
Entropy at 298.15 K (vibrations below 60 cm^-1 counted as 60): 528.0 J/(mol K)
Rotational constants (GHz): 0.718, 0.454, 0.329

29
CC(=O)O[C@H]1NC(=O)[C@H]1c1ccc(C)cc1 C12H13NO3
C -2.112 -0.769 0.176
H 1.104 -1.858 -1.441
C 2.250 -0.153 -0.974
O 2.932 0.078 -0.009
C 0.128 0.019 1.597
O 1.478 0.784 -1.574
H -2.990 -1.067 -0.383
H 0.838 3.480 -2.484
H 2.847 -2.165 -1.268
N 0.647 2.975 -1.636
O -1.317 3.809 -0.634
C -2.318 -2.889 1.527
C 1.432 2.031 -0.894
H 0.760 2.595 1.136
C -1.491 0.439 -0.121
H -2.872 -3.278 0.674
H -0.096 -1.818 2.673
H 2.439 2.341 -0.632
H -1.602 -3.645 1.845
C -0.335 3.123 -0.684
H -3.026 -2.741 2.343
H 2.198 -1.366 -2.729
H -1.894 1.070 -0.902
C 2.103 -1.477 -1.652
C -0.361 0.846 0.586
C 0.364 2.110 0.246
C -1.626 -1.600 1.183
C -0.494 -1.188 1.888
H 1.014 0.312 2.143

O=C1C[C@H](Cc2ccccc2)CN1Br, C11H12BrNO:

Frequencies (harmonic, cm-1): 28, 38, 55, 93, 136, 157, 180, 218, 258, 322, 348, 411, 415, 482, 533, 560, 602, 629, 636, 713, 727, 767, 827, 858, 861, 903, 929, 936, 948, 988, 1007, 1019, 1050, 1060, 1082, 1112, 1120, 1163, 1173, 1176, 1199, 1202, 1233, 1241, 1272, 1274, 1324, 1336, 1359, 1368, 1377, 1404, 1470, 1488, 1493, 1529, 1534, 1633, 1654, 1796, 3007, 3032, 3045, 3055, 3082, 3119, 3133, 3167, 3169, 3188, 3196, 3209
Zero-point energy: 550.9 kJ/mol
Entropy at 298.15 K (vibrations below 60 cm^-1 counted as 60): 478.5 J/(mol K)
Rotational constants (GHz): 1.026, 0.237, 0.206

26
O=C1C[C@H](Cc2ccccc2)CN1Br C11H12BrNO
H 1.276 -1.275 0.416
H -3.175 -1.170 3.389
C -1.180 0.475 0.493
C 0.622 0.060 -1.208
C -2.919 -1.026 1.261
C 2.811 -0.154 -2.225
C -0.373 1.062 -0.633
C -1.605 0.195 2.861
C 1.643 -0.442 -0.179
H 1.738 1.664 -2.171
C -2.620 -0.713 2.583
H -1.368 0.447 3.885
C -0.891 0.783 1.821
C 1.501 0.609 -2.332
H -0.105 1.493 2.043
Br 4.275 -1.543 -0.304
H -3.710 -1.728 1.036
O 3.739 -0.150 -2.994
H 0.078 -0.810 -1.581
H 1.961 0.360 0.497
C -2.204 -0.436 0.226
H -2.444 -0.682 -0.801
H -1.036 1.397 -1.434
H 1.079 0.508 -3.328
N 2.735 -0.864 -1.043
H 0.171 1.940 -0.279